**Conformers (computed, gas phase, atoms numbered as in the SMILES, hydrogens last, machine-learned potential, ±0.004 eV)**

O=C(OCC(F)(F)F)c1cc([N+](=O)[O-])c(NC/C=N\O)cc1O:

| conformer | shape | energy above the lowest (eV) |
| --- | --- | --- |
| 1 | O1-C2-O3-C4 2°; C2-O3-C4-C5 101°; O3-C4-C5-F6 -60°; O1-C2-C9-C10 179°; C10-C11-N12-O13 180°; hydrogen bond N16-H···O13 1.85 Å; hydrogen bond O23-H···O1 1.75 Å | 0.000 |
| 2 | O1-C2-O3-C4 3°; C2-O3-C4-C5 101°; O3-C4-C5-F6 -60°; O1-C2-C9-C10 -180°; C10-C11-N12-O13 0°; hydrogen bond N16-H···O14 1.84 Å; hydrogen bond O23-H···O1 1.75 Å | 0.033 |
| 3 | O1-C2-O3-C4 0°; C2-O3-C4-C5 -180°; O3-C4-C5-F6 61°; O1-C2-C9-C10 180°; C10-C11-N12-O13 -4°; hydrogen bond N16-H···O14 1.86 Å; hydrogen bond O23-H···O1 1.75 Å | 0.049 |
| 4 | O1-C2-O3-C4 4°; C2-O3-C4-C5 101°; O3-C4-C5-F6 -179°; O1-C2-C9-C10 -180°; C10-C11-N12-O13 176°; hydrogen bond N16-H···O13 1.86 Å; hydrogen bond O23-H···O1 1.75 Å | 0.077 |

O=C(OCC(F)(F)F)c1ccc(CNC2CCC2)cn1:

| conformer | shape | energy above the lowest (eV) |
| --- | --- | --- |
| 1 | O1-C2-O3-C4 0°; C2-O3-C4-C5 180°; O3-C4-C5-F6 -60°; O1-C2-C9-C10 -1°; C11-C12-C13-N14 39° | 0.000 |
| 2 | O1-C2-O3-C4 2°; C2-O3-C4-C5 102°; O3-C4-C5-F6 -179°; O1-C2-C9-C10 -2°; C11-C12-C13-N14 45° | 0.023 |
| 3 | O1-C2-O3-C4 2°; C2-O3-C4-C5 103°; O3-C4-C5-F6 -179°; O1-C2-C9-C10 -5°; C11-C12-C13-N14 -53° | 0.044 |
| 4 | O1-C2-O3-C4 0°; C2-O3-C4-C5 180°; O3-C4-C5-F6 -62°; O1-C2-C9-C10 0°; C11-C12-C13-N14 -124° | 0.047 |
| 5 | O1-C2-O3-C4 0°; C2-O3-C4-C5 -177°; O3-C4-C5-F6 -61°; O1-C2-C9-C10 1°; C11-C12-C13-N14 124° | 0.055 |

O=C(OCC(F)(F)F)c1ccon1:

| conformer | shape | energy above the lowest (eV) |
| --- | --- | --- |
| 1 | O1-C2-O3-C4 -1°; C2-O3-C4-C5 -180°; O3-C4-C5-F6 179°; O1-C2-C9-C10 -1° | 0.000 |
| 2 | O1-C2-O3-C4 2°; C2-O3-C4-C5 102°; O3-C4-C5-F6 61°; O1-C2-C9-C10 -3° | 0.002 |
| 3 | O1-C2-O3-C4 0°; C2-O3-C4-C5 -180°; O3-C4-C5-F6 61°; O1-C2-C9-C10 180° | 0.027 |
| 4 | O1-C2-O3-C4 -3°; C2-O3-C4-C5 -106°; O3-C4-C5-F6 -60°; O1-C2-C9-C10 176° | 0.042 |

O=C(OCC(F)(F)F)c1nsc(Br)n1:

| conformer | shape | energy above the lowest (eV) |
| --- | --- | --- |
| 1 | O1-C2-O3-C4 0°; C2-O3-C4-C5 180°; O3-C4-C5-F6 61°; O1-C2-C9-N10 -179° | 0.000 |
| 2 | O1-C2-O3-C4 -3°; C2-O3-C4-C5 -101°; O3-C4-C5-F6 59°; O1-C2-C9-N10 180° | 0.008 |
| 3 | O1-C2-O3-C4 0°; C2-O3-C4-C5 179°; O3-C4-C5-F6 180°; O1-C2-C9-N10 1° | 0.009 |
| 4 | O1-C2-O3-C4 -2°; C2-O3-C4-C5 -102°; O3-C4-C5-F6 -61°; O1-C2-C9-N10 8° | 0.018 |

O=C(OCC(F)F)c1ncnc(OC(F)(F)F)n1:

| conformer | shape | energy above the lowest (eV) |
| --- | --- | --- |
| 1 | O1-C2-O3-C4 2°; C2-O3-C4-C5 -80°; O3-C4-C5-F6 -61°; O1-C2-C8-N9 -172°; N11-C12-O13-C14 -180° | 0.000 |
| 2 | O1-C2-O3-C4 0°; C2-O3-C4-C5 178°; O3-C4-C5-F6 -70°; O1-C2-C8-N9 0°; N11-C12-O13-C14 -179° | 0.003 |
| 3 | O1-C2-O3-C4 1°; C2-O3-C4-C5 -79°; O3-C4-C5-F6 -61°; O1-C2-C8-N9 -12°; N11-C12-O13-C14 1° | 0.009 |
| 4 | O1-C2-O3-C4 2°; C2-O3-C4-C5 -80°; O3-C4-C5-F6 -178°; O1-C2-C8-N9 -176°; N11-C12-O13-C14 1° | 0.010 |
| 5 | O1-C2-O3-C4 1°; C2-O3-C4-C5 179°; O3-C4-C5-F6 -69°; O1-C2-C8-N9 171°; N11-C12-O13-C14 0° | 0.014 |

O=C(OCC(F)F)c1nnco1:

| conformer | shape | energy above the lowest (eV) |
| --- | --- | --- |
| 1 | O1-C2-O3-C4 3°; C2-O3-C4-C5 -80°; O3-C4-C5-F6 -179°; O1-C2-C8-N9 -177° | 0.000 |
| 2 | O1-C2-O3-C4 0°; C2-O3-C4-C5 -176°; O3-C4-C5-F6 -173°; O1-C2-C8-N9 -176° | 0.001 |
| 3 | O1-C2-O3-C4 -2°; C2-O3-C4-C5 80°; O3-C4-C5-F6 61°; O1-C2-C8-N9 -2° | 0.029 |
| 4 | O1-C2-O3-C4 -3°; C2-O3-C4-C5 -100°; O3-C4-C5-F6 -63°; O1-C2-C8-N9 -176° | 0.052 |
| 5 | O1-C2-O3-C4 0°; C2-O3-C4-C5 180°; O3-C4-C5-F6 -60°; O1-C2-C8-N9 180° | 0.061 |